Calculated vibrations (isolated molecules, harmonic)

**S/C=C\C1CC1, C5H8S**

Harmonic vibrations (cm^-1): 24, 150, 222, 298, 317, 491, 593, 690, 722, 788, 831, 844, 920, 946, 977, 1013, 1054, 1081, 1129, 1143, 1206, 1225, 1238, 1348, 1414, 1473, 1513, 1647, 2712, 3135, 3142, 3148, 3158, 3195, 3230, 3244
Zero-point energy: 71.8 kcal/mol
Entropy at 298.15 K (vibrations below 60 cm^-1 counted as 60): 343.8 J/(mol K)
Rotational constants (GHz): 6.817, 1.637, 1.407

**S/C=C/c1ccc(Cl)cc1, C8H7ClS**

Harmonic vibrations (cm^-1): 28, 82, 105, 172, 253, 268, 276, 344, 396, 413, 462, 507, 642, 687, 714, 799, 808, 834, 840, 856, 951, 967, 979, 981, 1032, 1121, 1126, 1200, 1228, 1282, 1313, 1322, 1347, 1434, 1531, 1610, 1642, 1658, 2703, 3147, 3180, 3181, 3192, 3212, 3213
Zero-point energy: 77.3 kcal/mol
Entropy at 298.15 K (vibrations below 60 cm^-1 counted as 60): 411.7 J/(mol K)
Rotational constants (GHz): 4.866, 0.325, 0.305

**S/C=C\c1ccc(Cl)cc1, C8H7ClS**

Harmonic vibrations (cm^-1): 31, 92, 128, 193, 227, 277, 323, 362, 416, 443, 532, 575, 635, 674, 695, 742, 752, 838, 839, 861, 948, 966, 981, 1000, 1033, 1121, 1130, 1198, 1204, 1240, 1313, 1339, 1393, 1432, 1530, 1608, 1641, 1654, 2721, 3160, 3182, 3200, 3203, 3213, 3216
Zero-point energy: 77.6 kcal/mol
Entropy at 298.15 K (vibrations below 60 cm^-1 counted as 60): 406.3 J/(mol K)
Rotational constants (GHz): 2.740, 0.434, 0.380

**S/C=C/c1ccccc1, C8H8S**

Harmonic vibrations (cm^-1): 25, 106, 129, 262, 270, 287, 392, 407, 501, 595, 627, 700, 749, 807, 822, 836, 851, 922, 958, 980, 985, 1003, 1017, 1050, 1102, 1173, 1202, 1230, 1287, 1318, 1342, 1364, 1482, 1532, 1623, 1650, 1659, 2701, 3145, 3174, 3179, 3184, 3192, 3199, 3210
Zero-point energy: 83.2 kcal/mol
Entropy at 298.15 K (vibrations below 60 cm^-1 counted as 60): 383.4 J/(mol K)
Rotational constants (GHz): 5.107, 0.586, 0.526

**[N-]=[N+]=NC(=O)/C=C\Br, C3H2BrN3O**

Harmonic vibrations (cm^-1): 35, 93, 114, 180, 275, 334, 477, 549, 583, 635, 669, 801, 818, 946, 964, 1106, 1202, 1236, 1374, 1648, 1755, 2211, 3195, 3222
Zero-point energy: 34.9 kcal/mol
Entropy at 298.15 K (vibrations below 60 cm^-1 counted as 60): 379.8 J/(mol K)
Rotational constants (GHz): 5.382, 0.566, 0.512

**[N-]=[N+]=NC(=O)/C=C/CN, C4H6N4O**

Harmonic vibrations (cm^-1): 58, 79, 101, 177, 186, 223, 270, 308, 396, 512, 578, 584, 668, 795, 811, 861, 926, 935, 958, 1017, 1119, 1160, 1185, 1218, 1303, 1323, 1390, 1395, 1473, 1668, 1704, 1754, 2210, 3035, 3068, 3158, 3203, 3510, 3598
Zero-point energy: 69.9 kcal/mol
Entropy at 298.15 K (vibrations below 60 cm^-1 counted as 60): 398.8 J/(mol K)
Rotational constants (GHz): 6.064, 0.659, 0.598